# Conformers, calculated (gas phase, atoms numbered as in the SMILES, hydrogens last, ±0.1 kcal/mol)

## C=CCS/C=C\[S@](C)=O

conformer: shape | energy above the lowest (kcal/mol)
- 1: C1-C2-C3-S4 117°; C2-C3-S4-C5 -63°; C3-S4-C5-C6 -163°; C5-C6-S7-C8 -98° | 0.00
- 2: C1-C2-C3-S4 -120°; C2-C3-S4-C5 62°; C3-S4-C5-C6 -174°; C5-C6-S7-C8 -97° | 0.21
- 3: C1-C2-C3-S4 3°; C2-C3-S4-C5 70°; C3-S4-C5-C6 -164°; C5-C6-S7-C8 -102° | 1.15
- 4: C1-C2-C3-S4 -3°; C2-C3-S4-C5 -70°; C3-S4-C5-C6 -178°; C5-C6-S7-C8 -92° | 1.43

19
C=CCS/C=C\[S@](C)=O conformer 1, 0.00 kcal/mol
C 2.09 2.79 -0.02
C 1.25 2.36 0.92
C -0.22 2.30 0.73
S -0.87 0.60 0.82
C -0.05 -0.10 -0.55
C -0.41 -1.25 -1.13
S -1.88 -2.14 -0.69
C -1.06 -3.31 0.41
O -2.29 -2.90 -1.89
H 3.16 2.81 0.14
H 1.73 3.14 -0.98
H 1.63 2.01 1.87
H -0.75 2.81 1.54
H -0.53 2.75 -0.21
H 0.84 0.43 -0.88
H 0.14 -1.68 -1.96
H -1.83 -4.00 0.77
H -0.31 -3.85 -0.15
H -0.62 -2.77 1.25

19
C=CCS/C=C\[S@](C)=O conformer 2, 0.21 kcal/mol
C 0.42 2.24 -2.73
C -0.57 1.39 -2.46
C -1.40 1.47 -1.22
S -1.29 -0.03 -0.21
C 0.41 0.01 0.18
C 1.06 -0.96 0.84
S 0.28 -2.49 1.30
C -0.10 -2.01 2.99
O 1.35 -3.50 1.37
H 1.00 2.14 -3.64
H 0.67 3.05 -2.06
H -0.80 0.58 -3.14
H -1.13 2.34 -0.62
H -2.46 1.54 -1.46
H 0.94 0.90 -0.13
H 2.11 -0.90 1.07
H -0.56 -2.87 3.46
H 0.83 -1.75 3.50
H -0.78 -1.16 2.97

19
C=CCS/C=C\[S@](C)=O conformer 3, 1.15 kcal/mol
C -1.43 -2.51 0.75
C -1.97 -1.67 1.63
C -1.39 -0.36 2.08
S 0.15 0.14 1.30
C -0.46 0.51 -0.30
C 0.31 0.65 -1.39
S 2.05 0.32 -1.39
C 2.57 2.04 -1.30
O 2.38 -0.15 -2.75
H -1.93 -3.43 0.49
H -0.48 -2.30 0.27
H -2.93 -1.92 2.08
H -2.12 0.44 1.96
H -1.16 -0.41 3.15
H -1.53 0.66 -0.36
H -0.10 0.92 -2.35
H 3.66 2.04 -1.33
H 2.17 2.57 -2.17
H 2.21 2.47 -0.37

19
C=CCS/C=C\[S@](C)=O conformer 4, 1.43 kcal/mol
C -1.03 -1.42 -2.07
C -2.13 -1.48 -1.32
C -2.47 -0.58 -0.16
S -1.23 0.65 0.29
C -0.00 -0.40 0.95
C 1.14 0.03 1.49
S 1.53 1.75 1.69
C 2.38 1.95 0.12
O 2.56 1.83 2.75
H -0.89 -2.11 -2.89
H -0.26 -0.68 -1.90
H -2.87 -2.23 -1.53
H -3.36 -0.01 -0.39
H -2.70 -1.18 0.72
H -0.20 -1.46 0.87
H 1.89 -0.64 1.89
H 1.67 1.76 -0.69
H 2.74 2.97 0.08
H 3.22 1.25 0.09

## C=CCS/C=C/[N+](=O)[O-]

- 1: C1-C2-C3-S4 -115°; C2-C3-S4-C5 62°; C3-S4-C5-C6 174°; C5-C6-N7-O8 1° | 0.00
- 2: C1-C2-C3-S4 -2°; C2-C3-S4-C5 -70°; C3-S4-C5-C6 179°; C5-C6-N7-O8 -179° | 1.39
- 3: C1-C2-C3-S4 -116°; C2-C3-S4-C5 -74°; C3-S4-C5-C6 171°; C5-C6-N7-O8 -179° | 1.54
- 4: C1-C2-C3-S4 -112°; C2-C3-S4-C5 -166°; C3-S4-C5-C6 -179°; C5-C6-N7-O8 179° | 1.72

16
C=CCS/C=C/[N+](=O)[O-] conformer 1, 0.00 kcal/mol
C -0.29 0.50 -2.45
C 0.58 -0.42 -2.01
C 0.17 -1.61 -1.21
S 0.86 -1.57 0.47
C 0.10 -0.14 1.07
C 0.20 0.28 2.33
N -0.45 1.50 2.73
O -1.11 2.13 1.91
O -0.31 1.83 3.90
H 0.04 1.36 -3.01
H -1.35 0.41 -2.24
H 1.63 -0.31 -2.21
H -0.91 -1.70 -1.15
H 0.57 -2.53 -1.63
H -0.46 0.46 0.37
H 0.73 -0.20 3.14

16
C=CCS/C=C/[N+](=O)[O-] conformer 2, 1.39 kcal/mol
C 1.65 0.63 1.52
C 0.71 1.58 1.50
C -0.76 1.37 1.30
S -1.30 -0.32 1.00
C -0.65 -0.55 -0.59
C -0.76 -1.69 -1.27
N -0.20 -1.79 -2.60
O -0.35 -2.87 -3.17
O 0.38 -0.82 -3.08
H 2.69 0.89 1.68
H 1.41 -0.41 1.39
H 1.00 2.62 1.64
H -1.31 1.68 2.19
H -1.12 2.00 0.48
H -0.13 0.28 -1.05
H -1.24 -2.60 -0.95

16
C=CCS/C=C/[N+](=O)[O-] conformer 3, 1.54 kcal/mol
C -1.46 2.58 1.37
C -1.15 1.42 0.80
C -0.72 0.21 1.56
S 0.98 -0.30 1.16
C 0.72 -0.98 -0.40
C 1.70 -1.36 -1.22
N 1.38 -1.97 -2.49
O 2.33 -2.31 -3.18
O 0.20 -2.09 -2.81
H -1.41 2.71 2.44
H -1.77 3.43 0.78
H -1.21 1.31 -0.28
H -1.36 -0.65 1.39
H -0.70 0.42 2.63
H -0.30 -1.13 -0.73
H 2.76 -1.28 -1.05

16
C=CCS/C=C/[N+](=O)[O-] conformer 4, 1.72 kcal/mol
C -1.60 1.26 -3.03
C -0.78 0.36 -2.50
C -0.81 -0.03 -1.06
S 0.72 0.57 -0.27
C 0.67 -0.31 1.21
C 1.59 -0.19 2.17
N 1.46 -0.98 3.37
O 2.36 -0.84 4.20
O 0.50 -1.73 3.51
H -2.35 1.76 -2.42
H -1.55 1.53 -4.07
H -0.03 -0.12 -3.12
H -0.82 -1.12 -0.95
H -1.67 0.40 -0.56
H -0.15 -1.00 1.37
H 2.46 0.44 2.17